Isomers (computed, gas phase, 298.15 K)

**C5H7F2NOS (±0.8 kJ/mol)**

isomer                      relative enthalpy (kJ/mol)
O/N=C/CS[C@@]1(F)C[C@H]1F   0
O/N=C\CS[C@@]1(F)C[C@H]1F   3
O/N=C\CS[C@@]1(F)C[C@@H]1F  7
O/N=C/CS[C@@]1(F)C[C@@H]1F  8

**C12H9F3N2O3 (±1.3 kJ/mol)**

isomer                                   relative enthalpy (kJ/mol)
C#Cc1cc(/C=N/O)c(C)c(OC(F)(F)F)c1/C=N/O  0
C#Cc1cc(/C=N/O)c(C)c(OC(F)(F)F)c1/C=N\O  3
C#Cc1cc(/C=N\O)c(C)c(OC(F)(F)F)c1/C=N/O  9
C#Cc1cc(/C=N\O)c(C)c(OC(F)(F)F)c1/C=N\O  12

**C5H11NO3S (±1.9 kJ/mol)**

isomer                       relative enthalpy (kJ/mol)
CCN[C@@H](C(=O)O)[S@](C)=O   0
CC(=O)NCOCOCS                2
CS(=O)(=O)/C=C(\O)CCN        29
CC(=O)NCOC[S@@](C)=O         32
C/N=C(\CO)CS(C)(=O)=O        59
CS(=O)(=O)[C@@H]1N[C@H]1CCO  114
CS(=O)(=O)[C@@H]1CCN(O)C1    150

**C12H14O2 (±3 kJ/mol)**

isomer                          relative enthalpy (kJ/mol)
O=C[C@@H]1CCC[C@H](c2ccccc2)O1  0
O=C[C@@H]1CO[C@H](Cc2ccccc2)C1  11
O=C[C@@H]1C[C@H](Cc2ccccc2)CO1  19
CC#CCOCOCc1ccccc1               196
C#CCCOCOCc1ccccc1               204
C#CCOCOCCc1ccccc1               207